**Computed effects of one substituent (isolated molecules, 298.15 K, machine-learned potential, ±0.5 kcal/mol)**

Bond dissociation enthalpy:

| substituent | molecule | product | bond dissociation enthalpy (kcal/mol) |
| --- | --- | --- | --- |
| acetoxy | CC(=O)OCOC(=O)C(N)C(C)(C)C | CC(=O)OC[O] + CC(C)(C)C(N)[C]=O | 95.1 |
| chloro | CC(C)(C)C(N)C(=O)OCCl | CC(C)(C)C(N)[C]=O + [O]CCl | 95.8 |
| methylthio | CSCOC(=O)C(N)C(C)(C)C | CSC[O] + CC(C)(C)C(N)[C]=O | 96.2 |
| carbamoyl | CC(C)(C)C(N)C(=O)OCC(N)=O | CC(C)(C)C(N)[C]=O + NC(=O)C[O] | 97.2 |
| hydroxy | CC(C)(C)C(N)C(=O)OCO | CC(C)(C)C(N)[C]=O + [O]CO | 98.1 |
| nitro | CC(C)(C)C(N)C(=O)OC[N+](=O)[O-] | CC(C)(C)C(N)[C]=O + [O]C[N+](=O)[O-] | 98.2 |
| mercapto | CC(C)(C)C(N)C(=O)OCS | CC(C)(C)C(N)[C]=O + [O]CS | 98.5 |
| acetyl | CC(=O)COC(=O)C(N)C(C)(C)C | CC(=O)C[O] + CC(C)(C)C(N)[C]=O | 98.5 |
| methylsulfonyl | CC(C)(C)C(N)C(=O)OCS(C)(=O)=O | CC(C)(C)C(N)[C]=O + CS(=O)(=O)C[O] | 98.7 |
| trifluoromethyl | CC(C)(C)C(N)C(=O)OCC(F)(F)F | CC(C)(C)C(N)[C]=O + [O]CC(F)(F)F | 98.9 |
| dimethylamino | CN(C)COC(=O)C(N)C(C)(C)C | CN(C)C[O] + CC(C)(C)C(N)[C]=O | 99.0 |
| cyclopropyl | CC(C)(C)C(N)C(=O)OCC1CC1 | CC(C)(C)C(N)[C]=O + [O]CC1CC1 | 99.0 |
| hydroxymethyl | CC(C)(C)C(N)C(=O)OCCO | CC(C)(C)C(N)[C]=O + [O]CCO | 99.2 |
| methyl | CCOC(=O)C(N)C(C)(C)C | CC[O] + CC(C)(C)C(N)[C]=O | 99.3 |
| isopropyl | CC(C)COC(=O)C(N)C(C)(C)C | CC(C)C[O] + CC(C)(C)C(N)[C]=O | 99.3 |
| ethynyl | C#CCOC(=O)C(N)C(C)(C)C | C#CC[O] + CC(C)(C)C(N)[C]=O | 99.3 |
| amino | CC(C)(C)C(N)C(=O)OCN | CC(C)(C)C(N)[C]=O + NC[O] | 99.7 |
| acetamido | CC(=O)NCOC(=O)C(N)C(C)(C)C | CC(=O)NC[O] + CC(C)(C)C(N)[C]=O | 100.0 |
| benzyl | CC(C)(C)C(N)C(=O)OCCc1ccccc1 | CC(C)(C)C(N)[C]=O + [O]CCc1ccccc1 | 100.2 |
| carboxy | CC(C)(C)C(N)C(=O)OCC(=O)O | CC(C)(C)C(N)[C]=O + [O]CC(=O)O | 100.3 |

| substituent | molecule | product | bond dissociation enthalpy (kcal/mol) |
| --- | --- | --- | --- |
| bromo | O=C1CC(Br)CCN1Br | O=C1CC(Br)[CH]CN1Br + [H] | 97.8 |
| tert-butyl | CC(C)(C)C1CCN(Br)C(=O)C1 | CC(C)(C)C1[CH]CN(Br)C(=O)C1 + [H] | 99.7 |
| chloro | O=C1CC(Cl)CCN1Br | O=C1CC(Cl)[CH]CN1Br + [H] | 99.8 |
| methylsulfonyl | CS(=O)(=O)C1CCN(Br)C(=O)C1 | CS(=O)(=O)C1[CH]CN(Br)C(=O)C1 + [H] | 100.0 |
| isopropyl | CC(C)C1CCN(Br)C(=O)C1 | CC(C)C1[CH]CN(Br)C(=O)C1 + [H] | 100.1 |
| formyl | O=CC1CCN(Br)C(=O)C1 | O=CC1[CH]CN(Br)C(=O)C1 + [H] | 100.3 |
| aminomethyl | NCC1CCN(Br)C(=O)C1 | NCC1[CH]CN(Br)C(=O)C1 + [H] | 100.4 |
| acetyl | CC(=O)C1CCN(Br)C(=O)C1 | CC(=O)C1[CH]CN(Br)C(=O)C1 + [H] | 100.4 |
| cyclopropyl | O=C1CC(C2CC2)CCN1Br | O=C1CC(C2CC2)[CH]CN1Br + [H] | 100.6 |
| methoxycarbonyl | COC(=O)C1CCN(Br)C(=O)C1 | COC(=O)C1[CH]CN(Br)C(=O)C1 + [H] | 100.7 |
| hydroxymethyl | O=C1CC(CO)CCN1Br | O=C1CC(CO)[CH]CN1Br + [H] | 100.8 |
| vinyl | C=CC1CCN(Br)C(=O)C1 | C=CC1[CH]CN(Br)C(=O)C1 + [H] | 100.9 |
| nitro | O=C1CC([N+](=O)[O-])CCN1Br | O=C1CC([N+](=O)[O-])[CH]CN1Br + [H] | 100.9 |
| cyano | N#CC1CCN(Br)C(=O)C1 | N#CC1[CH]CN(Br)C(=O)C1 + [H] | 101.2 |
| ethynyl | C#CC1CCN(Br)C(=O)C1 | C#CC1[CH]CN(Br)C(=O)C1 + [H] | 101.3 |
| acetoxy | CC(=O)OC1CCN(Br)C(=O)C1 | CC(=O)OC1[CH]CN(Br)C(=O)C1 + [H] | 101.3 |
| methoxy | COC1CCN(Br)C(=O)C1 | COC1[CH]CN(Br)C(=O)C1 + [H] | 101.3 |
| amino | NC1CCN(Br)C(=O)C1 | NC1[CH]CN(Br)C(=O)C1 + [H] | 101.5 |
| acetamido | CC(=O)NC1CCN(Br)C(=O)C1 | CC(=O)NC1[CH]CN(Br)C(=O)C1 + [H] | 101.5 |
| hydroxy | O=C1CC(O)CCN1Br | O=C1CC(O)[CH]CN1Br + [H] | 101.8 |

Proton affinity:

| substituent | molecule | product | proton affinity (kcal/mol) |
| --- | --- | --- | --- |
| cyano | N#CCNCCO | N#CC[NH2+]CCO | 212.3 |
| bromo | OCCNCBr | OCC[NH2+]CBr | 214.1 |
| chloro | OCCNCCl | OCC[NH2+]CCl | 214.3 |
| trifluoromethyl | OCCNCC(F)(F)F | OCC[NH2+]CC(F)(F)F | 216.2 |
| methylsulfonyl | CS(=O)(=O)CNCCO | CS(=O)(=O)C[NH2+]CCO | 219.1 |
| acetoxy | CC(=O)OCNCCO | CC(=O)OC[NH2+]CCO | 224.8 |
| H | CNCCO | C[NH2+]CCO | 226.9 |
| methoxycarbonyl | COC(=O)CNCCO | COC(=O)C[NH2+]CCO | 227.3 |
| dimethylamino | CN(C)CNCCO | CN(C)C[NH2+]CCO | 227.6 |
| vinyl | C=CCNCCO | C=CC[NH2+]CCO | 228.5 |
| carbamoyl | NC(=O)CNCCO | NC(=O)C[NH2+]CCO | 229.4 |
| amino | NCNCCO | NC[NH2+]CCO | 229.7 |
| ethyl | CCCNCCO | CCC[NH2+]CCO | 230.2 |
| cyclopropyl | OCCNCC1CC1 | OCC[NH2+]CC1CC1 | 231.2 |
| isopropyl | CC(C)CNCCO | CC(C)C[NH2+]CCO | 231.3 |
| phenyl | OCCNCc1ccccc1 | OCC[NH2+]Cc1ccccc1 | 231.3 |
| hydroxymethyl | OCCNCCO | OCC[NH2+]CCO | 232.0 |
| acetamido | CC(=O)NCNCCO | CC(=O)NC[NH2+]CCO | 232.1 |
| benzyl | OCCNCCc1ccccc1 | OCC[NH2+]CCc1ccccc1 | 232.9 |
| aminomethyl | NCCNCCO | NCC[NH2+]CCO | 236.5 |